Bond dissociation enthalpy by substituent (calculated, isolated molecules, 298.15 K, ±0.5 kcal/mol):

substituent: molecule; product; bond dissociation enthalpy (kcal/mol)
H: NCc1ccncn1; NCc1c[c]ncn1 + [H]; 106.7
vinyl: C=Cc1nccc(CN)n1; C=Cc1n[c]cc(CN)n1 + [H]; 106.1
phenyl: NCc1ccnc(-c2ccccc2)n1; NCc1c[c]nc(-c2ccccc2)n1 + [H]; 106.2
methylsulfonyl: CS(=O)(=O)c1nccc(CN)n1; CS(=O)(=O)c1n[c]cc(CN)n1 + [H]; 108.1
carboxymethyl: NCc1ccnc(CC(=O)O)n1; NCc1c[c]nc(CC(=O)O)n1 + [H]; 106.8
chloromethyl: NCc1ccnc(CCl)n1; NCc1c[c]nc(CCl)n1 + [H]; 107.0
dimethylamino: CN(C)c1nccc(CN)n1; CN(C)c1n[c]cc(CN)n1 + [H]; 105.6
ethynyl: C#Cc1nccc(CN)n1; C#Cc1n[c]cc(CN)n1 + [H]; 106.8
bromo: NCc1ccnc(Br)n1; NCc1c[c]nc(Br)n1 + [H]; 107.5
carboxy: NCc1ccnc(C(=O)O)n1; NCc1c[c]nc(C(=O)O)n1 + [H]; 108.3
trifluoromethyl: NCc1ccnc(C(F)(F)F)n1; NCc1c[c]nc(C(F)(F)F)n1 + [H]; 107.9
ethyl: CCc1nccc(CN)n1; CCc1n[c]cc(CN)n1 + [H]; 106.2
benzyl: NCc1ccnc(Cc2ccccc2)n1; NCc1c[c]nc(Cc2ccccc2)n1 + [H]; 106.4

methoxycarbonyl: COC(=O)N1CCC(N)CC1=O; COC(=O)N1[CH]CC(N)CC1=O + [H]; 94.5
hydroxy: NC1CCN(O)C(=O)C1; NC1C[CH]N(O)C(=O)C1 + [H]; 91.8
vinyl: C=CN1CCC(N)CC1=O; C=CN1[CH]CC(N)CC1=O + [H]; 93.0
acetamido: CC(=O)NN1CCC(N)CC1=O; CC(=O)NN1[CH]CC(N)CC1=O + [H]; 92.6
bromo: NC1CCN(Br)C(=O)C1; NC1C[CH]N(Br)C(=O)C1 + [H]; 93.2
ethynyl: C#CN1CCC(N)CC1=O; C#CN1[CH]CC(N)CC1=O + [H]; 93.4
aminomethyl: NCN1CCC(N)CC1=O; NCN1[CH]CC(N)CC1=O + [H]; 90.4
methylthio: CSN1CCC(N)CC1=O; CSN1[CH]CC(N)CC1=O + [H]; 92.2
trifluoromethyl: NC1CCN(C(F)(F)F)C(=O)C1; NC1C[CH]N(C(F)(F)F)C(=O)C1 + [H]; 94.2
benzyl: NC1CCN(Cc2ccccc2)C(=O)C1; NC1C[CH]N(Cc2ccccc2)C(=O)C1 + [H]; 91.3
mercapto: NC1CCN(S)C(=O)C1; NC1C[CH]N(S)C(=O)C1 + [H]; 92.0
H: NC1CCNC(=O)C1; NC1C[CH]NC(=O)C1 + [H]; 91.0
cyano: N#CN1CCC(N)CC1=O; N#CN1[CH]CC(N)CC1=O + [H]; 94.9
acetyl: CC(=O)N1CCC(N)CC1=O; CC(=O)N1[CH]CC(N)CC1=O + [H]; 94.2
ethyl: CCN1CCC(N)CC1=O; CCN1[CH]CC(N)CC1=O + [H]; 90.5
methylsulfonyl: CS(=O)(=O)N1CCC(N)CC1=O; CS(=O)(=O)N1[CH]CC(N)CC1=O + [H]; 94.7
methyl: CN1CCC(N)CC1=O; CN1[CH]CC(N)CC1=O + [H]; 90.9
cyclopropyl: NC1CCN(C2CC2)C(=O)C1; NC1C[CH]N(C2CC2)C(=O)C1 + [H]; 91.7
dimethylamino: CN(C)N1CCC(N)CC1=O; CN(C)N1[CH]CC(N)CC1=O + [H]; 91.5
phenyl: NC1CCN(c2ccccc2)C(=O)C1; NC1C[CH]N(c2ccccc2)C(=O)C1 + [H]; 90.9

acetoxy: CCc1cscc1OC(C)=O; CCc1[c]scc1OC(C)=O + [H]; 117.8
mercapto: CCc1cscc1S; CCc1[c]scc1S + [H]; 117.2
nitro: CCc1cscc1[N+](=O)[O-]; CCc1[c]scc1[N+](=O)[O-] + [H]; 117.9
benzyl: CCc1cscc1Cc1ccccc1; CCc1[c]scc1Cc1ccccc1 + [H]; 117.2
fluoro: CCc1cscc1F; CCc1[c]scc1F + [H]; 117.8
isopropyl: CCc1cscc1C(C)C; CCc1[c]scc1C(C)C + [H]; 117.5
ethynyl: C#Cc1cscc1CC; C#Cc1cs[c]c1CC + [H]; 117.8
hydroxy: CCc1cscc1O; CCc1[c]scc1O + [H]; 117.7
cyano: CCc1cscc1C#N; CCc1[c]scc1C#N + [H]; 118.4
methoxycarbonyl: CCc1cscc1C(=O)OC; CCc1[c]scc1C(=O)OC + [H]; 117.9
cyclopropyl: CCc1cscc1C1CC1; CCc1[c]scc1C1CC1 + [H]; 117.2
tert-butyl: CCc1cscc1C(C)(C)C; CCc1[c]scc1C(C)(C)C + [H]; 116.6
ethyl: CCc1cscc1CC; CCc1[c]scc1CC + [H]; 117.3
methoxy: CCc1cscc1OC; CCc1[c]scc1OC + [H]; 117.4
chloro: CCc1cscc1Cl; CCc1[c]scc1Cl + [H]; 117.6
methyl: CCc1cscc1C; CCc1[c]scc1C + [H]; 117.4
dimethylamino: CCc1cscc1N(C)C; CCc1[c]scc1N(C)C + [H]; 117.2
H: CCc1ccsc1; CCc1[c]scc1 + [H]; 117.8
carbamoyl: CCc1cscc1C(N)=O; CCc1[c]scc1C(N)=O + [H]; 117.9
methylsulfonyl: CCc1cscc1S(C)(=O)=O; CCc1[c]scc1S(C)(=O)=O + [H]; 117.7